## Conformers (computed, isolated molecules, atoms numbered as in the SMILES, hydrogens last, machine-learned potential, ±0.4 kJ/mol)

### C#C[C@H]1C[C@@H]2CC[C@H]3NCCC[C@@H]3[C@@H]2N1

conformer	shape	ΔE (kJ/mol)
1	C4 on C5 equatorial; N9 on C8 equatorial; C12 on C13 equatorial; N15 on C14 axial; C7 on C8 equatorial; C14 on C13 equatorial	0.00
2	C4 on C5 equatorial; N9 on C8 equatorial; C12 on C13 equatorial; N15 on C14 axial; C7 on C8 equatorial; C14 on C13 equatorial	9.66
3	differs in other angles	28.24

### C#C[C@H]1C[C@H]2CCCCC[C@@H]2S1

conformer	shape	ΔE (kJ/mol)
1	differs in other angles	0.00
2	differs in other angles	5.00
3	differs in other angles	14.85

### C#C[C@H]1C[C@@H]2CCCCC[C@@H]2S1

conformer	shape	ΔE (kJ/mol)
1	differs in other angles	0.00
2	differs in other angles	5.01
3	differs in other angles	5.17
4	differs in other angles	7.66
5	differs in other angles	12.17

### C#C[C@H]1C[C@H]2CCCCO[C@@H]2C1

conformer	shape	ΔE (kJ/mol)
1	differs in other angles	0.00
2	differs in other angles	1.08
3	differs in other angles	1.21
4	differs in other angles	2.73
5	differs in other angles	17.36

### C#C[C@H]1C[C@@H]2CCCCO[C@@H]2C1

conformer	shape	ΔE (kJ/mol)
1	differs in other angles	0.00
2	differs in other angles	4.68
3	differs in other angles	9.46

### C#C[C@H]1C[C@H]2CCN[C@]2(OC)S1

conformer	shape	ΔE (kJ/mol)
1	N8-C9-O10-C11 -64°	0.00
2	N8-C9-O10-C11 -68°	3.64
3	N8-C9-O10-C11 -173°	17.40
4	N8-C9-O10-C11 -180°	29.02